Conformers, calculated (gas phase, atoms numbered as in the SMILES, hydrogens last, machine-learned potential, ±0.4 kJ/mol)

CN[C@@H](Nc1ccno1)[C@@]1(S(N)(=O)=O)CC[C@@H]2CC[C@]2(Cl)CC1:

| conformer | shape | energy above the lowest (kJ/mol) |
| --- | --- | --- |
| 1 | C1-N2-C3-N4 56°; N2-C3-N4-C5 -116°; C3-N4-C5-C6 20°; N2-C3-C10-S11 -63°; C3-C10-S11-N12 -60°; hydrogen bond N2-H···O13 2.15 Å | 0.00 |
| 2 | C1-N2-C3-N4 60°; N2-C3-N4-C5 57°; C3-N4-C5-C6 147°; N2-C3-C10-S11 62°; C3-C10-S11-N12 -78° | 4.95 |
| 3 | C1-N2-C3-N4 66°; N2-C3-N4-C5 26°; C3-N4-C5-C6 36°; N2-C3-C10-S11 58°; C3-C10-S11-N12 -80° | 9.78 |
| 4 | C1-N2-C3-N4 77°; N2-C3-N4-C5 -120°; C3-N4-C5-C6 -24°; N2-C3-C10-S11 77°; C3-C10-S11-N12 -59° | 9.95 |
| 5 | C1-N2-C3-N4 56°; N2-C3-N4-C5 29°; C3-N4-C5-C6 -164°; N2-C3-C10-S11 -61°; C3-C10-S11-N12 -66°; hydrogen bond N2-H···O14 2.14 Å | 11.57 |

CN[C@@H](Nc1ccno1)[C@@]1(S(N)(=O)=O)CC[C@H]2CC[C@]2(Cl)CC1:

| conformer | shape | energy above the lowest (kJ/mol) |
| --- | --- | --- |
| 1 | C1-N2-C3-N4 79°; N2-C3-N4-C5 -135°; C3-N4-C5-C6 16°; N2-C3-C10-S11 -50°; C3-C10-S11-N12 84°; hydrogen bond N4-H···O14 2.19 Å; hydrogen bond N12-H···N2 2.24 Å | 0.00 |
| 2 | C1-N2-C3-N4 75°; N2-C3-N4-C5 -115°; C3-N4-C5-C6 161°; N2-C3-C10-S11 69°; C3-C10-S11-N12 60°; hydrogen bond N2-H···O13 2.05 Å | 10.41 |
| 3 | C1-N2-C3-N4 65°; N2-C3-N4-C5 63°; C3-N4-C5-C6 152°; N2-C3-C10-S11 64°; C3-C10-S11-N12 -69°; hydrogen bond N12-H···N2 2.06 Å | 10.80 |
| 4 | C1-N2-C3-N4 73°; N2-C3-N4-C5 -115°; C3-N4-C5-C6 -17°; N2-C3-C10-S11 71°; C3-C10-S11-N12 178°; hydrogen bond N2-H···O13 2.11 Å | 12.73 |
| 5 | C1-N2-C3-N4 76°; N2-C3-N4-C5 -118°; C3-N4-C5-C6 -28°; N2-C3-C10-S11 65°; C3-C10-S11-N12 57°; hydrogen bond N2-H···O14 1.99 Å | 15.58 |

CN[C@@H](Nc1ccno1)[C@]1(S(N)(=O)=O)CC[C@@H]2CC[C@@]2(Cl)CC1:

| conformer | shape | energy above the lowest (kJ/mol) |
| --- | --- | --- |
| 1 | C1-N2-C3-N4 78°; N2-C3-N4-C5 -137°; C3-N4-C5-C6 -159°; N2-C3-C10-S11 -49°; C3-C10-S11-N12 75°; hydrogen bond N4-H···O13 2.18 Å; hydrogen bond N12-H···N2 2.14 Å | 0.00 |
| 2 | C1-N2-C3-N4 78°; N2-C3-N4-C5 -135°; C3-N4-C5-C6 16°; N2-C3-C10-S11 -50°; C3-C10-S11-N12 84°; hydrogen bond N4-H···O13 2.19 Å; hydrogen bond N12-H···N2 2.26 Å | 1.42 |
| 3 | C1-N2-C3-N4 72°; N2-C3-N4-C5 -132°; C3-N4-C5-C6 179°; N2-C3-C10-S11 178°; C3-C10-S11-N12 -55° | 8.33 |
| 4 | C1-N2-C3-N4 57°; N2-C3-N4-C5 -116°; C3-N4-C5-C6 11°; N2-C3-C10-S11 -66°; C3-C10-S11-N12 -175°; hydrogen bond N2-H···O13 2.29 Å; hydrogen bond N4-H···O14 2.07 Å | 8.54 |
| 5 | C1-N2-C3-N4 79°; N2-C3-N4-C5 -116°; C3-N4-C5-C6 -24°; N2-C3-C10-S11 62°; C3-C10-S11-N12 164°; hydrogen bond N2-H···O14 2.10 Å | 9.02 |

CN[C@@H](Nc1nc(C(=O)O)n[nH]1)B(O)O:

| conformer | shape | energy above the lowest (kJ/mol) |
| --- | --- | --- |
| 1 | C1-N2-C3-N4 88°; N2-C3-N4-C5 55°; C3-N4-C5-N6 32°; N6-C7-C8-O9 0°; C7-C8-O10-H22 0°; hydrogen bond O10-H···N11 2.12 Å; hydrogen bond O15-H···N6 1.81 Å | 0.00 |
| 2 | C1-N2-C3-N4 -52°; N2-C3-N4-C5 -61°; C3-N4-C5-N6 -15°; N6-C7-C8-O9 177°; C7-C8-O10-H22 0°; hydrogen bond O10-H···N6 2.09 Å; hydrogen bond O14-H···N2 2.27 Å | 0.33 |
| 3 | C1-N2-C3-N4 73°; N2-C3-N4-C5 70°; C3-N4-C5-N6 148°; N6-C7-C8-O9 1°; C7-C8-O10-H22 -180°; hydrogen bond N12-H···N2 2.23 Å | 10.95 |
| 4 | C1-N2-C3-N4 70°; N2-C3-N4-C5 46°; C3-N4-C5-N6 178°; N6-C7-C8-O9 1°; C7-C8-O10-H22 1°; hydrogen bond O10-H···N11 2.09 Å; hydrogen bond N12-H···N2 2.24 Å | 18.14 |
| 5 | C1-N2-C3-N4 75°; N2-C3-N4-C5 -170°; C3-N4-C5-N6 18°; N6-C7-C8-O9 -178°; C7-C8-O10-H22 0°; hydrogen bond O10-H···N6 2.06 Å | 20.11 |

CN[C@@H](Nc1nnco1)C(=O)Nc1cnnn1C[Si](C)(C)C:

| conformer | shape | energy above the lowest (kJ/mol) |
| --- | --- | --- |
| 1 | C1-N2-C3-N4 67°; N2-C3-N4-C5 68°; C3-N4-C5-N6 -22°; N2-C3-C10-O11 -162°; C3-C10-N12-C13 -178°; hydrogen bond N2-H···N6 2.23 Å | 0.00 |
| 2 | C1-N2-C3-N4 66°; N2-C3-N4-C5 65°; C3-N4-C5-N6 -24°; N2-C3-C10-O11 -158°; C3-C10-N12-C13 -178°; hydrogen bond N2-H···N6 2.18 Å | 9.05 |
| 3 | C1-N2-C3-N4 68°; N2-C3-N4-C5 -103°; C3-N4-C5-N6 17°; N2-C3-C10-O11 -143°; C3-C10-N12-C13 -178°; hydrogen bond N4-H···O11 2.10 Å | 10.31 |
| 4 | C1-N2-C3-N4 -47°; N2-C3-N4-C5 -83°; C3-N4-C5-N6 -155°; N2-C3-C10-O11 -146°; C3-C10-N12-C13 -178° | 19.48 |
| 5 | C1-N2-C3-N4 83°; N2-C3-N4-C5 -110°; C3-N4-C5-N6 -19°; N2-C3-C10-O11 41°; C3-C10-N12-C13 -173°; hydrogen bond N2-H···O11 2.23 Å | 21.95 |

CN[C@@](O)([C@@H]1CC[C@@H]1C#N)n1ccnn1:

| conformer | shape | energy above the lowest (kJ/mol) |
| --- | --- | --- |
| 1 | C1-N2-C3-O4 57°; N2-C3-O4-H20 176°; N2-C3-C5-C6 -77°; N2-C3-N11-C12 100°; hydrogen bond O4-H···N10 2.22 Å | 0.00 |
| 2 | C1-N2-C3-O4 56°; N2-C3-O4-H20 50°; N2-C3-C5-C6 45°; N2-C3-N11-C12 136° | 1.31 |
| 3 | C1-N2-C3-O4 46°; N2-C3-O4-H20 -145°; N2-C3-C5-C6 169°; N2-C3-N11-C12 -30°; hydrogen bond O4-H···N15 2.04 Å | 2.15 |
| 4 | C1-N2-C3-O4 57°; N2-C3-O4-H20 -147°; N2-C3-C5-C6 172°; N2-C3-N11-C12 -33°; hydrogen bond O4-H···N15 2.02 Å | 4.24 |
| 5 | C1-N2-C3-O4 64°; N2-C3-O4-H20 42°; N2-C3-C5-C6 -77°; N2-C3-N11-C12 126° | 5.12 |